Calculated positions (Å), relaxed positions (Å), forces (eV/Å, ±0.009) and work on the way back, half of force times distance (eV), distorted molecules. Atoms in the order of the SMILES, hydrogens last

# O=C(O)C/C(C[N+](=O)[O-])=N\O

{"atoms": ["O", "C", "O", "C", "C", "C", "N", "O", "O", "N", "O", "H", "H", "H", "H", "H", "H"],
 "positions": [[1.176, 1.442, 1.179], [1.501, 0.333, 0.837], [2.782, -0.048, 0.726], [0.571, -0.807, 0.541], [-0.693, -0.335, 0.047], [-1.19, 0.967, -0.343], [-0.361, 1.511, -1.469], [-0.665, 2.615, -1.877], [0.555, 0.822, -1.896], [-1.72, -1.282, -0.127], [-1.307, -2.555, 0.263], [3.319, 0.72, 0.963], [1.043, -1.486, -0.167], [0.451, -1.376, 1.466], [-1.059, 1.677, 0.468], [-2.217, 0.973, -0.694], [-2.089, -3.085, 0.096]],
 "relaxed_positions": [[1.176, 1.442, 1.179], [1.501, 0.333, 0.837], [2.782, -0.048, 0.726], [0.571, -0.807, 0.541], [-0.786, -0.422, 0.031], [-1.19, 0.967, -0.343], [-0.361, 1.511, -1.469], [-0.665, 2.615, -1.877], [0.555, 0.822, -1.896], [-1.72, -1.282, -0.127], [-1.307, -2.555, 0.263], [3.319, 0.72, 0.963], [1.043, -1.486, -0.167], [0.451, -1.376, 1.466], [-1.059, 1.677, 0.468], [-2.217, 0.973, -0.694], [-2.089, -3.085, 0.096]],
 "forces": [[-0.047, -0.031, -0.028], [0.468, -0.13, 0.172], [0.079, 0.078, 0.021], [1.676, 0.403, 0.521], [-5.818, -5.283, -0.929], [0.531, 1.28, 0.057], [-0.002, 0.349, -0.169], [0.016, 0.006, -0.059], [-0.019, 0.022, 0.017], [3.152, 2.925, 0.495], [0.234, 0.433, 0.009], [0.007, -0.022, -0.016], [-0.04, -0.005, -0.051], [-0.128, 0.001, -0.003], [-0.086, 0.267, -0.1], [0.043, -0.297, 0.076], [-0.067, 0.006, -0.015]],
 "work": [[0.0], [0.0], [0.0], [0.0], [0.508], [0.0], [0.0], [0.0], [0.0], [0.0], [0.0], [0.0], [0.0], [0.0], [0.0], [0.0], [0.0]]}

Sum of the work: 0.508 eV. Energy above the relaxed shape: 0.554 eV

# O=C(O)c1ccc([SiH3])cc1

{"atoms": ["O", "C", "O", "C", "C", "C", "C", "Si", "C", "C", "H", "H", "H", "H", "H", "H", "H", "H"],
 "positions": [[0.778, -0.076, -3.619], [1.191, 0.403, -2.587], [2.298, 1.221, -2.585], [0.58, 0.185, -1.241], [-0.523, -0.635, -1.179], [-1.137, -0.835, 0.062], [-0.631, -0.256, 1.231], [-1.483, -0.552, 2.883], [0.463, 0.554, 1.112], [1.112, 0.748, -0.099], [2.597, 1.246, -3.485], [-0.929, -1.097, -2.108], [-2.061, -1.486, 0.071], [-2.143, -1.86, 2.829], [-0.446, -0.468, 3.953], [-2.507, 0.51, 3.123], [0.917, 0.989, 1.985], [1.983, 1.365, -0.175]],
 "relaxed_positions": [[0.782, -0.077, -3.633], [1.196, 0.398, -2.605], [2.288, 1.19, -2.565], [0.582, 0.189, -1.271], [-0.549, -0.622, -1.192], [-1.154, -0.844, 0.035], [-0.648, -0.263, 1.206], [-1.487, -0.541, 2.85], [0.491, 0.544, 1.105], [1.104, 0.774, -0.119], [2.599, 1.255, -3.476], [-0.934, -1.068, -2.098], [-2.027, -1.481, 0.084], [-2.149, -1.859, 2.84], [-0.481, -0.487, 3.928], [-2.504, 0.498, 3.101], [0.91, 0.998, 1.995], [1.983, 1.396, -0.186]],
 "forces": [[0.123, 0.169, 0.564], [0.502, 0.243, -0.575], [-1.029, -0.579, 1.168], [0.865, 0.138, -1.039], [-1.33, -0.678, -0.193], [-1.12, -1.046, -0.732], [-1.412, -0.7, 0.161], [0.229, 0.578, -0.135], [1.541, 0.45, 0.145], [-0.354, 0.288, 0.065], [0.208, 0.022, -0.833], [0.432, 0.48, 0.928], [1.181, 0.772, 0.202], [-0.038, -0.138, 0.101], [-0.271, -0.104, -0.16], [0.206, -0.265, -0.01], [-0.023, 0.173, 0.275], [0.288, 0.197, 0.065]],
 "work": [[-0.004], [0.006], [0.026], [0.017], [0.014], [0.024], [0.012], [0.005], [0.019], [0.005], [-0.003], [0.011], [0.023], [0.001], [0.008], [0.002], [0.002], [0.003]]}

Sum of the work: 0.169 eV. Energy above the relaxed shape: 0.171 eV